Isomers (computed, isolated molecules, 298.15 K):

C12H13NO4S (±1.2 kJ/mol)

isomer                                        enthalpy above the lowest of these (kJ/mol)
CS(=O)(=O)/C(=C/c1ccc([N+](=O)[O-])cc1)C1CC1  0.0
CS(=O)(=O)/C(=C\c1ccc([N+](=O)[O-])cc1)C1CC1  14.2

C4H6N2S (±1.4 kJ/mol)

isomer          enthalpy above the lowest of these (kJ/mol)
N#CCC/N=C\S     97.4
NNc1cccs1       152.1
Cc1csc(N)n1     0.0
Cc1c[nH]c(S)n1  19.1
N#CC/C=N/CS     118.5
CCc1cnns1       107.1

C5H10O3S3 (±2 kJ/mol)

isomer                enthalpy above the lowest of these (kJ/mol)
CSCC(=S)OCS(C)(=O)=O  78.1
CC(=O)CSSCS(C)(=O)=O  0.0
CSCC(=O)SCS(C)(=O)=O  6.7

C12H15N3O (±3 kJ/mol)

isomer                                     enthalpy above the lowest of these (kJ/mol)
CNc1cccnc1COCn1cccc1                       231.2
CN(C)Cc1cc(NO)cc2cccnc12                   317.5
CC(C)(C)c1nc2ccc(C(N)=O)cc2[nH]1           0.0
CC(=O)Nc1cc2cccc(N(C)C)c2[nH]1             104.2
COc1c(N(C)C)ccc2cncc(N)c12                 216.3
C=CNNc1cc2c(c(/C=N/O)c1C)CC2               532.2
CN(C)CC(=O)NCc1ccc(C#N)cc1                 157.0
CCOc1ncc(N(C)C)c2cccnc12                   197.9
O=C(Nc1ccccn1)[C@@H]1CCC[C@@H]2N[C@@H]21   161.2
CC(C)(C)NC(=O)Nc1ccc(C#N)cc1               64.0
C(=C/[C@@H]1C[C@H]2OCCC[C@@H]12)/c1cncnn1  407.2
CC[C@@H](N)C(=O)NCc1ccc(C#N)cc1            104.3

C12H16O2 (±3 kJ/mol)

isomer                        enthalpy above the lowest of these (kJ/mol)
COC(=O)CCCc1ccc(C)cc1         36.6
COC(=O)CCCCc1ccccc1           49.4
CC(=O)OCCCc1ccc(C)cc1         25.6
COCC[C@@H](C=O)Cc1ccccc1      152.4
CC(C)C[C@@H](C(=O)O)c1ccccc1  0.0
CC(=O)OCCCCc1ccccc1           37.3
COc1ccc(CCCC(C)=O)cc1         108.6
COc1ccc(CCC[C@@H]2CO2)cc1     232.9

C12H9BrO2 (±3 kJ/mol)

isomer                     enthalpy above the lowest of these (kJ/mol)
CC(=O)Oc1ccc2cccc(Br)c2c1  1.8
COC(=O)c1ccc2cccc(Br)c2c1  0.0
COC(=O)c1c(Br)ccc2ccccc12  25.1

C7H12O (±0.8 kJ/mol)

isomer          enthalpy above the lowest of these (kJ/mol)
C=C(/C=C/CC)OC  0.0
C=C(/C=C\CC)OC  12.7

C18H27N3 (±1.3 kJ/mol)

isomer                                               enthalpy above the lowest of these (kJ/mol)
c1nncc2c1CC[C@@H](C[C@H]1C[C@@H]3CCCC[C@H]3CN1)C2    23.0
c1nncc2c1CC[C@@H](C[C@@H]1C[C@H]3CCCC[C@H]3CN1)C2    0.0
c1nncc2c1CC[C@@H](C[C@@H]1C[C@@H]3CCCC[C@@H]3CN1)C2  28.4
c1nncc2c1CC[C@@H](C[C@@H]1C[C@@H]3CCCC[C@H]3CN1)C2   18.1